Computed conformers of C=C[C@@H](Cc1ccccc1)S/C=C/C(F)(F)F (isolated molecules, atoms numbered as in the SMILES, hydrogens last, machine-learned potential, ±0.4 kJ/mol)

| conformer | shape | energy above the lowest (kJ/mol) |
| --- | --- | --- |
| 1 | C1-C2-C3-C4 124°; C2-C3-C4-C5 -64°; C3-C4-C5-C6 100°; C2-C3-S11-C12 60°; C3-S11-C12-C13 171° | 0.0 |
| 2 | C1-C2-C3-C4 125°; C2-C3-C4-C5 -66°; C3-C4-C5-C6 -81°; C2-C3-S11-C12 59°; C3-S11-C12-C13 -179° | 0.4 |
| 3 | C1-C2-C3-C4 -8°; C2-C3-C4-C5 -175°; C3-C4-C5-C6 75°; C2-C3-S11-C12 152°; C3-S11-C12-C13 167° | 0.6 |
| 4 | C1-C2-C3-C4 -9°; C2-C3-C4-C5 -173°; C3-C4-C5-C6 -103°; C2-C3-S11-C12 -64°; C3-S11-C12-C13 -157° | 0.9 |
| 5 | C1-C2-C3-C4 122°; C2-C3-C4-C5 -175°; C3-C4-C5-C6 75°; C2-C3-S11-C12 59°; C3-S11-C12-C13 -177° | 1.8 |